# Computed tautomers (isolated molecules, 298.15 K, ±0.7 kcal/mol)

tautomer A: tautomer B, ΔH (A to B) (kcal/mol), ΔG (A to B) (kcal/mol), B at equilibrium (%)
OC(=NCCc1ccccc1)c1cccc(Cl)c1: O=C(NCCc1ccccc1)c1cccc(Cl)c1, -13.0, -13.5, >99
COC(O)=C(C#N)Cc1ccc(F)cc1: COC(=O)C(C#N)Cc1ccc(F)cc1, -18.0, -17.5, >99
N#Cc1ccc(CC=O)cc1: N#Cc1ccc(C=CO)cc1, 4.7, 5.3, <1
COC(O)=C1CCC(O)=C(S(C)(=O)=O)C1: COC(=O)C1CCC(=O)C(S(C)(=O)=O)C1, -29.8, -29.6, >99
COC(=O)C1CCC(O)=C(S(C)(=O)=O)C1: COC(=O)C1CCC(=O)C(S(C)(=O)=O)C1, -1.1, -1.9, 96
COC(O)=C1CC=C(O)C(S(C)(=O)=O)C1: COC(=O)C1CCC(=O)C(S(C)(=O)=O)C1, -32.6, -32.8, >99
COC(=O)C1CC=C(O)C(S(C)(=O)=O)C1: COC(=O)C1CCC(=O)C(S(C)(=O)=O)C1, -7.8, -8.4, >99
CS(=O)(=O)c1ccc(C(=N)O)[nH]1: CS(=O)(=O)c1ccc(C(N)=O)[nH]1, -12.5, -13.0, >99
CS(=O)(=O)C1=NC(=C(N)O)C=C1: CS(=O)(=O)c1ccc(C(N)=O)[nH]1, -18.7, -19.1, >99
CS(=O)(=O)C1=NC(C(N)=O)C=C1: CS(=O)(=O)c1ccc(C(N)=O)[nH]1, -20.1, -20.0, >99
CS(=O)(=O)C1=NC(C(=N)O)C=C1: CS(=O)(=O)c1ccc(C(N)=O)[nH]1, -33.3, -33.5, >99
C#Cc1cc(-c2ccccc2)[nH]c(=NC(C)=O)n1: C#Cc1cc(-c2ccccc2)nc(NC(C)=O)n1, -11.6, -11.4, >99
C#Cc1cc(-c2ccccc2)nc(N=C(C)O)n1: C#Cc1cc(-c2ccccc2)nc(NC(C)=O)n1, -7.7, -8.0, >99
C#Cc1cc(-c2ccccc2)nc(=NC(=C)O)[nH]1: C#Cc1cc(-c2ccccc2)nc(NC(C)=O)n1, -33.2, -33.5, >99
C#Cc1cc(-c2ccccc2)nc(=NC(C)=O)[nH]1: C#Cc1cc(-c2ccccc2)nc(NC(C)=O)n1, -11.2, -11.0, >99